## Isomers, calculated (gas phase, 298.15 K)

### C3H6ClNO3S (±0.008 eV)

isomer: enthalpy above the lowest of these (eV)
CS(=O)(=O)/C(CCl)=N/O: 0.000
CS(=O)(=O)/C(CCl)=N\O: 0.035

### C6H9NO (±0.008 eV)

C=CC/C=N/CC=O: 0.000
C=CC/C=N\CC=O: 0.116

### C10H12 (±0.009 eV)

CC#C/C=C/C=C/C=C/C: 0.000
CC#C/C=C/C=C/C=C\C: 0.050
CC#C/C=C/C=C\C=C\C: 0.062
CC#C/C=C/C=C\C=C/C: 0.120

### C10H18O3 (±0.01 eV)

CC[C@@]1(/C(O)=C/O)CCCCCO1: 0.000
CC[C@@]1(/C(O)=C\O)CCCCCO1: 0.141

### C5H7BrO3 (±0.018 eV)

O=C1OC[C@@H](CO)[C@@H]1Br: 0.000
CC(=O)CC(=O)[C@@H](O)Br: 0.068
CO[C@@H]1C(=O)OC[C@H]1Br: 0.429
C=C[C@@H](Br)OC(=O)CO: 0.591

### C13H12N4O2 (±0.04 eV)

Oc1ccc(CCCc2conn2)c2nccnc12: 0.000
C#Cc1cc(C(=O)O[C@@H]2CCC[C@H](C#N)N2)cnn1: 1.467
C#CC1(C(=O)[C@@H]2N[C@H]3COc4ncnnc4[C@H]32)CC1: 3.076

### C6H9NO2S (±0.009 eV)

C[S@@](=O)CO/C=C\CC#N: 0.000
C[S@@](=O)CO/C=C/CC#N: 0.071

### C11H8N2O2 (±0.011 eV)

N#C/C=C\C=C\c1ccc([N+](=O)[O-])cc1: 0.000
N#C/C=C/C=C/c1ccc([N+](=O)[O-])cc1: 0.029
N#C/C=C\C=C/c1ccc([N+](=O)[O-])cc1: 0.127
N#C/C=C/C=C\c1ccc([N+](=O)[O-])cc1: 0.144